Reaction enthalpies from bond strengths, calculated (gas phase, 298.15 K, bond dissociation enthalpies in kcal/mol, ±0.4 kcal/mol)

CC#C[SiH2]OCN + [H][H] (hydrogen) -> C#CC (propyne) + NCO[SiH3]: ΔH 9.5 kcal/mol
  broken: C-Si in CC#C[SiH2]OCN 131.5, H-H in [H][H] (hydrogen) 104.1
  formed: C-H in C#CC (propyne) 133.4, Si-H in NCO[SiH3] 92.7

CC(=O)CO[SiH3] + O (water) -> CO (methanol) + O=CCO[SiH3]: ΔH 22.7 kcal/mol
  broken: C-C in CC(=O)CO[SiH3] 85.9, O-H in O (water) 118.6
  formed: C-O in CO (methanol) 91.8, C-H in O=CCO[SiH3] 90.0